Computed enthalpies of homolysis (isolated molecules, 298.15 K, some bonds left out, ±3 kJ/mol)

**O=C(OC12CCCCC1CCN2)c1nnc[nH]1**

| bond | radicals formed | enthalpy of homolysis (kJ/mol) |
| --- | --- | --- |
| C-H | O=C(OC12CCCCC1C[CH]N2)c1nnc[nH]1 + hydrogen atom ([H]) | 385.1 |
| C-O | [O]C(=O)c1nnc[nH]1 + C1CCC2CCN[C]2C1 | 396.5 |
| C-H | O=C(OC12CCCC[C]1CCN2)c1nnc[nH]1 + hydrogen atom ([H]) | 404.9 |
| C-H | O=C(OC12CCCCC1[CH]CN2)c1nnc[nH]1 + hydrogen atom ([H]) | 413.5 |
| C-H | O=C(OC12CCC[CH]C1CCN2)c1nnc[nH]1 + hydrogen atom ([H]) | 415.7 |
| C-H | O=C(OC12CC[CH]CC1CCN2)c1nnc[nH]1 + hydrogen atom ([H]) | 415.9 |
| C-H | O=C(OC12C[CH]CCC1CCN2)c1nnc[nH]1 + hydrogen atom ([H]) | 417.3 |
| C-H | O=C(OC12[CH]CCCC1CCN2)c1nnc[nH]1 + hydrogen atom ([H]) | 420.3 |
| C-O | O=[C]c1nnc[nH]1 + [O]C12CCCCC1CCN2 | 423.3 |
| N-H | O=C(OC12CCCCC1CC[N]2)c1nnc[nH]1 + hydrogen atom ([H]) | 424.6 |
| N-H | O=C(OC12CCCCC1CCN2)C1=NN=C[N]1 + hydrogen atom ([H]) | 458.8 |
| C-C | O=[C]OC12CCCCC1CCN2 + [c]1nnc[nH]1 | 460.2 |
| C-H | O=C(OC12CCCCC1CCN2)c1nn[c][nH]1 + hydrogen atom ([H]) | 497.8 |

**O=C(OC12CCCSC1CC2)C1CCCCC1**

| bond | radicals formed | enthalpy of homolysis (kJ/mol) |
| --- | --- | --- |
| C-O | [O]C(=O)C1CCCCC1 + C1CSC2CC[C]2C1 | 375.0 |
| C-H | O=C(OC12CCCSC1CC2)[C]1CCCCC1 + hydrogen atom ([H]) | 379.6 |
| C-C | O=[C]OC12CCCSC1CC2 + [CH]1CCCCC1 | 382.1 |
| C-H | O=C(OC12CC[CH]SC1CC2)C1CCCCC1 + hydrogen atom ([H]) | 384.3 |
| C-H | O=C(OC12CCCS[C]1CC2)C1CCCCC1 + hydrogen atom ([H]) | 395.2 |
| C-H | O=C(OC12C[CH]CSC1CC2)C1CCCCC1 + hydrogen atom ([H]) | 406.4 |
| C-H | O=C(OC12[CH]CCSC1CC2)C1CCCCC1 + hydrogen atom ([H]) | 409.5 |
| C-H | O=C(OC12CCCSC1CC2)C1C[CH]CCC1 + hydrogen atom ([H]) | 410.6 |
| C-H | O=C(OC12CCCSC1CC2)C1CC[CH]CC1 + hydrogen atom ([H]) | 414.4 |
| C-H | O=C(OC12CCCSC1CC2)C1[CH]CCCC1 + hydrogen atom ([H]) | 418.4 |
| C-H | O=C(OC12C[CH]C1SCCC2)C1CCCCC1 + hydrogen atom ([H]) | 423.7 |
| C-H | O=C(OC12[CH]CC1SCCC2)C1CCCCC1 + hydrogen atom ([H]) | 429.5 |

**O=C(OC12CNCCCC1CCS2)c1noc(OC(F)(F)F)n1**

| bond | radicals formed | enthalpy of homolysis (kJ/mol) |
| --- | --- | --- |
| C-O | [O]c1nc(C(=O)OC23CNCCCC2CCS3)no1 + F[C](F)F | 320.1 |
| C-O | [O]C(=O)c1noc(OC(F)(F)F)n1 + C1CNC[C]2SCCC2C1 | 352.9 |
| C-H | O=C(OC12CN[CH]CCC1CCS2)c1noc(OC(F)(F)F)n1 + hydrogen atom ([H]) | 374.9 |
| C-H | O=C(OC12CNCCCC1C[CH]S2)c1noc(OC(F)(F)F)n1 + hydrogen atom ([H]) | 390.1 |
| C-H | O=C(OC12[CH]NCCCC1CCS2)c1noc(OC(F)(F)F)n1 + hydrogen atom ([H]) | 390.7 |
| C-O | O=[C]c1noc(OC(F)(F)F)n1 + [O]C12CNCCCC1CCS2 | 393.6 |
| C-H | O=C(OC12CNCCC[C]1CCS2)c1noc(OC(F)(F)F)n1 + hydrogen atom ([H]) | 393.9 |
| N-H | O=C(OC12C[N]CCCC1CCS2)c1noc(OC(F)(F)F)n1 + hydrogen atom ([H]) | 400.3 |
| C-H | O=C(OC12CNCC[CH]C1CCS2)c1noc(OC(F)(F)F)n1 + hydrogen atom ([H]) | 402.5 |
| C-H | O=C(OC12CNC[CH]CC1CCS2)c1noc(OC(F)(F)F)n1 + hydrogen atom ([H]) | 405.8 |
| C-H | O=C(OC12CNCCCC1[CH]CS2)c1noc(OC(F)(F)F)n1 + hydrogen atom ([H]) | 417.8 |
| C-C | O=[C]OC12CNCCCC1CCS2 + FC(F)(F)Oc1n[c]no1 | 439.8 |
| C-O | O=C(OC12CNCCCC1CCS2)c1n[c]on1 + [O]C(F)(F)F | 481.2 |
| C-F | O=C(OC12CNCCCC1CCS2)c1noc(O[C](F)F)n1 + fluorine atom ([F]) | 533.7 |

**O=C(OC1CCC(F)C1)C1CCCCCc2[nH]cnc21**

| bond | radicals formed | enthalpy of homolysis (kJ/mol) |
| --- | --- | --- |
| C-C | O=[C]OC1CCC(F)C1 + [CH]1CCCCCc2[nH]cnc21 | 342.8 |
| C-H | O=C(OC1CCC(F)C1)C1CCCC[CH]c2[nH]cnc21 + hydrogen atom ([H]) | 369.3 |
| C-O | [O]C(=O)C1CCCCCc2[nH]cnc21 + FC1C[CH]CC1 | 369.4 |
| C-H | O=C(OC1CCC(F)C1)[C]1CCCCCc2[nH]cnc21 + hydrogen atom ([H]) | 377.6 |
| N-H | O=C(OC1CCC(F)C1)C1CCCCCC2=C1N=C[N]2 + hydrogen atom ([H]) | 379.2 |
| C-H | O=C(OC1CCC(F)C1)C1C[CH]CCCc2[nH]cnc21 + hydrogen atom ([H]) | 399.2 |
| C-H | O=C(OC1CCC(F)C1)C1CC[CH]CCc2[nH]cnc21 + hydrogen atom ([H]) | 402.5 |
| C-H | O=C(OC1CCC(F)C1)C1[CH]CCCCc2[nH]cnc21 + hydrogen atom ([H]) | 406.8 |
| C-H | O=C(OC1CCC(F)C1)C1CCC[CH]Cc2[nH]cnc21 + hydrogen atom ([H]) | 412.0 |
| C-H | O=C(OC1C[CH]C(F)C1)C1CCCCCc2[nH]cnc21 + hydrogen atom ([H]) | 413.8 |
| C-H | O=C(O[C]1CCC(F)C1)C1CCCCCc2[nH]cnc21 + hydrogen atom ([H]) | 417.4 |
| C-H | O=C(OC1CC[C](F)C1)C1CCCCCc2[nH]cnc21 + hydrogen atom ([H]) | 418.4 |
| C-H | O=C(OC1[CH]CC(F)C1)C1CCCCCc2[nH]cnc21 + hydrogen atom ([H]) | 420.3 |
| C-H | O=C(OC1[CH]C(F)CC1)C1CCCCCc2[nH]cnc21 + hydrogen atom ([H]) | 420.4 |
| C-O | O=[C]C1CCCCCc2[nH]cnc21 + [O]C1CCC(F)C1 | 422.7 |
| C-F | O=C(OC1C[CH]CC1)C1CCCCCc2[nH]cnc21 + fluorine atom ([F]) | 476.1 |
| C-H | O=C(OC1CCC(F)C1)C1CCCCCc2[nH][c]nc21 + hydrogen atom ([H]) | 487.8 |